Conformers, calculated (gas phase, atoms numbered as in the SMILES, hydrogens last, ±0.004 eV)

O/N=C/c1nnc[nH]1

conformer: shape | relative energy (eV)
- 1: H9-O1-N2-C3 -180°; N2-C3-C4-N5 -179° | 0.000
- 2: H9-O1-N2-C3 -180°; N2-C3-C4-N5 3° | 0.275

O/N=C\c1nnc[nH]1

- 1: H9-O1-N2-C3 -180°; N2-C3-C4-N5 -180°; hydrogen bond N8-H···O1 2.11 Å | 0.000
- 2: H9-O1-N2-C3 0°; N2-C3-C4-N5 0°; hydrogen bond O1-H···N5 1.78 Å | 0.156

O/N=C/c1nncc2cc(Oc3ccccc3)ccc12

- 1: H21-O1-N2-C3 180°; N2-C3-C4-N5 178°; C9-C10-O11-C12 -1°; C10-O11-C12-C13 89° | 0.000
- 2: H21-O1-N2-C3 -180°; N2-C3-C4-N5 -179°; C9-C10-O11-C12 4°; C10-O11-C12-C13 84° | 0.000
- 3: H21-O1-N2-C3 -179°; N2-C3-C4-N5 -178°; C9-C10-O11-C12 -5°; C10-O11-C12-C13 -80° | 0.001
- 4: H21-O1-N2-C3 -180°; N2-C3-C4-N5 -178°; C9-C10-O11-C12 -149°; C10-O11-C12-C13 49° | 0.037

O/N=C/c1nnccc1F

- 1: H11-O1-N2-C3 -179°; N2-C3-C4-N5 180° | 0.000
- 2: H11-O1-N2-C3 180°; N2-C3-C4-N5 -2° | 0.107

O/N=C\c1nnccc1F

- 1: H11-O1-N2-C3 0°; N2-C3-C4-N5 0°; hydrogen bond O1-H···N5 1.75 Å | 0.000
- 2: H11-O1-N2-C3 -179°; N2-C3-C4-N5 131° | 0.106
- 3: H11-O1-N2-C3 -180°; N2-C3-C4-N5 0° | 0.233

O/N=C\c1nnco1

- 1: H9-O1-N2-C3 0°; N2-C3-C4-N5 1°; hydrogen bond O1-H···N5 1.82 Å | 0.000
- 2: H9-O1-N2-C3 -180°; N2-C3-C4-N5 179° | 0.050
- 3: H9-O1-N2-C3 180°; N2-C3-C4-N5 0° | 0.115